Conformers of CS(=O)(=O)CC(=O)[C@H](O)c1cccs1, computed (gas phase, atoms numbered as in the SMILES, hydrogens last, ±0.004 eV)

conformer	shape	energy above the lowest (eV)
1	C1-S2-C5-C6 -71°; S2-C5-C6-O7 83°; C5-C6-C8-O9 30°; C6-C8-O9-H21 49°; C6-C8-C10-C11 -78°; hydrogen bond O9-H···O4 1.94 Å	0.000
2	C1-S2-C5-C6 69°; S2-C5-C6-O7 -85°; C5-C6-C8-O9 -180°; C6-C8-O9-H21 6°; C6-C8-C10-C11 -105°; hydrogen bond O9-H···O7 2.01 Å	0.019
3	C1-S2-C5-C6 54°; S2-C5-C6-O7 -108°; C5-C6-C8-O9 13°; C6-C8-O9-H21 -70°; C6-C8-C10-C11 -36°; hydrogen bond O9-H···O4 1.91 Å	0.048
4	C1-S2-C5-C6 69°; S2-C5-C6-O7 -83°; C5-C6-C8-O9 -176°; C6-C8-O9-H21 1°; C6-C8-C10-C11 66°; hydrogen bond O9-H···O7 2.02 Å	0.061
5	C1-S2-C5-C6 67°; S2-C5-C6-O7 -92°; C5-C6-C8-O9 -9°; C6-C8-O9-H21 -67°; C6-C8-C10-C11 70°; hydrogen bond O9-H···O3 2.03 Å	0.094